Proton affinities, computed (gas phase, 298.15 K, from a machine-learned potential, ±0.5 kcal/mol)

**C=Cc1cccc(NCCC)c1**

ion formed	atom	proton affinity (kcal/mol)
C=Cc1cccc([NH2+]CCC)c1	N	222.7

**COC(=O)c1c[nH]c2cc(NC(C)=O)ccc12**

ion formed	atom	proton affinity (kcal/mol)
COC(=O)c1c[nH]c2cc(NC(C)=[OH+])ccc12	O	218.2
COC(=[OH+])c1c[nH]c2cc(NC(C)=O)ccc12	O	213.7

**O=[N+]([O-])C1CN(F)CCO1**

ion formed	atom	proton affinity (kcal/mol)
O=[N+]([O-])C1C[NH+](F)CCO1	N	199.1
O=[N+]([O-])C1CN(F)CC[OH+]1	O	177.2

**N#CCC#CCCCl**

ion formed	atom	proton affinity (kcal/mol)
[NH+]#CCC#CCCCl	N	188.4